**Calculated reaction enthalpies from bond strengths (gas phase, 298.15 K, bond dissociation enthalpies in kJ/mol, ±2 kJ/mol)**

C=CCNC=CC(N)=O + methane (C) -> C=CCN(C)C=CC(N)=O + hydrogen ([H][H])
Broken: N-H in C=CCNC=CC(N)=O 376.1, C-H in methane (C) 438.0
Formed: N-C in C=CCN(C)C=CC(N)=O 293.9, H-H in hydrogen ([H][H]) 435.4
ΔH = 814.1 - 729.3 = 84.8 kJ/mol

O=C(O)CNO + hydrogen bromide (Br) -> O=C(O)Br + CNO
Broken: C-C in O=C(O)CNO 365.4, Br-H in hydrogen bromide (Br) 364.7
Formed: C-Br in O=C(O)Br 287.7, C-H in CNO 400.4
ΔH = 730.1 - 688.1 = 42.0 kJ/mol

COCCCC1CC1 + chlorine (ClCl) -> ClCCC1CC1 + COCCl
Broken: C-C in COCCCC1CC1 363.2, Cl-Cl in chlorine (ClCl) 242.0
Formed: C-Cl in ClCCC1CC1 356.3, C-Cl in COCCl 349.0
ΔH = 605.2 - 705.3 = -100.1 kJ/mol